## Vibrations (computed, isolated molecules, harmonic)

### COC(=O)[C@H]1CCC=C[C@@H]1C(C)(C)C, C12H20O2

Frequencies (harmonic, cm-1): 44, 57, 70, 112, 130, 161, 192, 217, 231, 247, 257, 276, 287, 323, 343, 348, 360, 384, 410, 448, 477, 517, 578, 664, 709, 750, 779, 790, 875, 886, 926, 947, 952, 957, 961, 977, 996, 1019, 1037, 1050, 1058, 1073, 1096, 1124, 1178, 1185, 1193, 1221, 1226, 1232, 1255, 1270, 1284, 1316, 1336, 1338, 1374, 1379, 1403, 1404, 1416, 1429, 1436, 1478, 1486, 1489, 1491, 1496, 1499, 1500, 1508, 1512, 1518, 1531, 1703, 1791, 3011, 3017, 3028, 3029, 3033, 3036, 3063, 3069, 3069, 3090, 3099, 3100, 3105, 3113, 3115, 3118, 3144, 3158, 3177, 3182
Zero-point energy: 189.7 kcal/mol
Entropy at 298.15 K (vibrations below 60 cm^-1 counted as 60): 505.1 J/(mol K)
Rotational constants (GHz): 0.851, 0.606, 0.421

### COC(=O)[C@H]1CCC=C[C@@H]1C=O, C9H12O3

Frequencies (harmonic, cm-1): 38, 72, 100, 109, 147, 154, 180, 236, 268, 302, 331, 358, 426, 473, 524, 635, 693, 716, 744, 787, 818, 885, 904, 958, 971, 990, 1028, 1043, 1059, 1086, 1105, 1136, 1186, 1190, 1204, 1221, 1238, 1265, 1275, 1309, 1341, 1376, 1380, 1408, 1423, 1435, 1481, 1484, 1496, 1503, 1508, 1701, 1780, 1790, 2924, 2999, 3024, 3038, 3066, 3071, 3076, 3100, 3149, 3152, 3176, 3180
Zero-point energy: 124.7 kcal/mol
Entropy at 298.15 K (vibrations below 60 cm^-1 counted as 60): 449.8 J/(mol K)
Rotational constants (GHz): 1.431, 0.735, 0.554

### COC(=O)[C@H]1CCC=C[C@H]1CC#N, C10H13NO2

Frequencies (harmonic, cm-1): 46, 70, 103, 127, 131, 153, 163, 219, 232, 267, 317, 323, 362, 397, 459, 466, 546, 561, 671, 713, 753, 779, 853, 879, 891, 942, 951, 970, 994, 1010, 1024, 1054, 1082, 1097, 1136, 1174, 1188, 1208, 1217, 1227, 1261, 1274, 1294, 1328, 1350, 1363, 1379, 1380, 1415, 1428, 1468, 1481, 1484, 1498, 1502, 1507, 1705, 1788, 2295, 3021, 3046, 3055, 3059, 3065, 3070, 3074, 3106, 3112, 3149, 3159, 3174, 3184
Zero-point energy: 136.1 kcal/mol
Entropy at 298.15 K (vibrations below 60 cm^-1 counted as 60): 465.6 J/(mol K)
Rotational constants (GHz): 1.316, 0.635, 0.502

### COC(=O)[C@H]1CCC=C[C@@H]1CC#N, C10H13NO2

Frequencies (harmonic, cm-1): 36, 48, 75, 105, 122, 154, 161, 216, 249, 280, 315, 345, 376, 401, 425, 461, 508, 637, 676, 717, 742, 786, 828, 880, 897, 910, 949, 980, 988, 1012, 1058, 1064, 1077, 1110, 1132, 1184, 1186, 1211, 1216, 1228, 1248, 1267, 1297, 1319, 1342, 1363, 1378, 1383, 1424, 1433, 1481, 1484, 1485, 1497, 1502, 1508, 1706, 1781, 2295, 3025, 3032, 3039, 3050, 3067, 3068, 3074, 3108, 3118, 3149, 3150, 3176, 3183
Zero-point energy: 136.1 kcal/mol
Entropy at 298.15 K (vibrations below 60 cm^-1 counted as 60): 471.5 J/(mol K)
Rotational constants (GHz): 1.035, 0.637, 0.489

### COC(=O)[C@H]1CCC=C[C@@H]1N(C)C, C10H17NO2

Frequencies (harmonic, cm-1): 26, 63, 81, 115, 127, 156, 176, 224, 231, 249, 252, 272, 313, 351, 368, 388, 455, 468, 528, 586, 674, 708, 756, 780, 840, 890, 902, 942, 988, 992, 1012, 1051, 1059, 1069, 1085, 1109, 1113, 1125, 1180, 1185, 1190, 1196, 1219, 1225, 1245, 1275, 1305, 1310, 1347, 1369, 1381, 1394, 1415, 1429, 1446, 1474, 1479, 1484, 1491, 1496, 1502, 1505, 1507, 1508, 1521, 1697, 1791, 2948, 2965, 3018, 3033, 3042, 3064, 3066, 3073, 3077, 3083, 3096, 3123, 3131, 3146, 3150, 3171, 3178
Zero-point energy: 165.0 kcal/mol
Entropy at 298.15 K (vibrations below 60 cm^-1 counted as 60): 484.2 J/(mol K)
Rotational constants (GHz): 0.986, 0.675, 0.481

### COC(=O)[C@H]1CCC=C[C@@H]1OC, C9H14O3

Frequencies (harmonic, cm-1): 31, 64, 87, 113, 137, 159, 176, 217, 232, 275, 288, 344, 364, 420, 452, 526, 572, 680, 699, 746, 786, 869, 891, 934, 966, 986, 1006, 1030, 1056, 1071, 1105, 1128, 1150, 1185, 1186, 1192, 1205, 1224, 1225, 1244, 1275, 1308, 1341, 1364, 1382, 1385, 1427, 1434, 1479, 1482, 1484, 1496, 1502, 1503, 1509, 1515, 1702, 1790, 3001, 3006, 3020, 3038, 3062, 3065, 3068, 3075, 3097, 3139, 3147, 3156, 3178, 3179
Zero-point energy: 139.6 kcal/mol
Entropy at 298.15 K (vibrations below 60 cm^-1 counted as 60): 462.2 J/(mol K)
Rotational constants (GHz): 1.254, 0.739, 0.513